Bond strengths, computed (isolated molecules, 298.15 K, machine-learned potential, ±0.5 kcal/mol)

**CC(=O)Oc1cocc1N**

bond  radicals formed                            bond dissociation enthalpy (kcal/mol)
C-C   methyl radical ([CH3]) + Nc1cocc1O[C]=O    95.8
C-O   acetyl radical (C[C]=O) + Nc1cocc1[O]      68.9
C-O   CC([O])=O + Nc1[c]coc1                     104.8
C-N   CC(=O)Oc1[c]coc1 + amino radical ([NH2])   108.2
C-H   [CH2]C(=O)Oc1cocc1N + hydrogen atom ([H])  98.1
C-H   CC(=O)Oc1[c]occ1N + hydrogen atom ([H])    120.2
C-H   CC(=O)Oc1co[c]c1N + hydrogen atom ([H])    119.2
N-H   CC(=O)Oc1cocc1[NH] + hydrogen atom ([H])   86.7

**CC(=O)CCC(C)(N)O**

bond  radicals formed                             bond dissociation enthalpy (kcal/mol)
C-C   methyl radical ([CH3]) + CC(N)(O)CC[C]=O    86.1
C-C   acetyl radical (C[C]=O) + [CH2]CC(C)(N)O    85.7
C-C   [CH2]C(C)=O + [CH2]C(C)(N)O                 87.0
C-C   [CH2]CC(C)=O + C[C](N)O                     87.8
C-C   CC(=O)CC[C](N)O + methyl radical ([CH3])    86.6
C-N   C[C](O)CCC(C)=O + amino radical ([NH2])     87.0
C-O   C[C](N)CCC(C)=O + hydroxyl radical ([OH])   96.1
C-H   [CH2]C(=O)CCC(C)(N)O + hydrogen atom ([H])  96.5
C-H   CC(=O)[CH]CC(C)(N)O + hydrogen atom ([H])   91.7
C-H   CC(=O)C[CH]C(C)(N)O + hydrogen atom ([H])   99.3
C-H   [CH2]C(N)(O)CCC(C)=O + hydrogen atom ([H])  103.0
N-H   CC(=O)CCC(C)([NH])O + hydrogen atom ([H])   102.8
O-H   CC(=O)CCC(C)(N)[O] + hydrogen atom ([H])    107.5

**CCOC(=O)C(O)C(=O)O**

bond  radicals formed                                 bond dissociation enthalpy (kcal/mol)
C-C   methyl radical ([CH3]) + [CH2]OC(=O)C(O)C(=O)O  92.0
C-O   ethyl radical ([CH2]C) + [O]C(=O)C(O)C(=O)O     93.1
C-O   CC[O] + O=[C]C(O)C(=O)O                         101.7
C-C   CCO[C]=O + O=C(O)[CH]O                          74.8
C-O   CCOC(=O)[CH]C(=O)O + hydroxyl radical ([OH])    86.8
C-C   CCOC(=O)[CH]O + O=[C]O                          74.4
C-O   CCOC(=O)C(O)[C]=O + hydroxyl radical ([OH])     109.5
C-H   [CH2]COC(=O)C(O)C(=O)O + hydrogen atom ([H])    103.2
C-H   C[CH]OC(=O)C(O)C(=O)O + hydrogen atom ([H])     98.7
C-H   CCOC(=O)[C](O)C(=O)O + hydrogen atom ([H])      77.8
O-H   CCOC(=O)C([O])C(=O)O + hydrogen atom ([H])      111.9
O-H   CCOC(=O)C(O)C([O])=O + hydrogen atom ([H])      111.5

**COC(=O)COC(=O)NCC(C)(C)C**

bond  radicals formed                                       bond dissociation enthalpy (kcal/mol)
C-O   methyl radical ([CH3]) + CC(C)(C)CNC(=O)OCC([O])=O    88.8
C-O   methoxy radical (C[O]) + CC(C)(C)CNC(=O)OC[C]=O       99.9
C-C   CO[C]=O + [CH2]OC(=O)NCC(C)(C)C                       90.9
C-O   [CH2]C(=O)OC + CC(C)(C)CNC([O])=O                     83.0
C-O   COC(=O)C[O] + CC(C)(C)CN[C]=O                         101.3
C-N   COC(=O)CO[C]=O + CC(C)(C)C[NH]                        103.7
C-N   COC(=O)COC([NH])=O + [CH2]C(C)(C)C                    98.3
C-C   [CH2]NC(=O)OCC(=O)OC + tert-butyl radical (C[C](C)C)  82.3
C-C   COC(=O)COC(=O)NC[C](C)C + methyl radical ([CH3])      88.5
C-H   [CH2]OC(=O)COC(=O)NCC(C)(C)C + hydrogen atom ([H])    99.8
C-H   COC(=O)[CH]OC(=O)NCC(C)(C)C + hydrogen atom ([H])     91.8
N-H   COC(=O)COC(=O)[N]CC(C)(C)C + hydrogen atom ([H])      107.1
C-H   COC(=O)COC(=O)N[CH]C(C)(C)C + hydrogen atom ([H])     96.0
C-H   [CH2]C(C)(C)CNC(=O)OCC(=O)OC + hydrogen atom ([H])    102.2

**C#Cc1ccc(S)cn1**

bond  radicals formed                          bond dissociation enthalpy (kcal/mol)
C-C   [C]#C + Sc1cc[c]nc1                      134.0
C-S   C#Cc1cc[c]cn1 + sulfanyl radical ([SH])  88.4
C-H   [C]#Cc1ccc(S)cn1 + hydrogen atom ([H])   131.7
C-H   C#Cc1[c]cc(S)cn1 + hydrogen atom ([H])   113.9
C-H   C#Cc1c[c]c(S)cn1 + hydrogen atom ([H])   112.8
S-H   C#Cc1ccc([S])cn1 + hydrogen atom ([H])   80.4
C-H   C#Cc1ccc(S)[c]n1 + hydrogen atom ([H])   107.0

**FC(F)(F)c1cnc(-c2ccccc2)cn1**

bond  radicals formed                                      bond dissociation enthalpy (kcal/mol)
C-F   fluorine atom ([F]) + F[C](F)c1cnc(-c2ccccc2)cn1     117.1
C-C   F[C](F)F + [c]1cnc(-c2ccccc2)cn1                     103.9
C-C   FC(F)(F)c1cn[c]cn1 + phenyl radical ([c]1ccccc1)     115.4
C-H   FC(F)(F)c1[c]nc(-c2ccccc2)cn1 + hydrogen atom ([H])  108.2
C-H   FC(F)(F)c1cnc(-c2[c]cccc2)cn1 + hydrogen atom ([H])  112.4
C-H   FC(F)(F)c1cnc(-c2c[c]ccc2)cn1 + hydrogen atom ([H])  112.9
C-H   FC(F)(F)c1cnc(-c2cc[c]cc2)cn1 + hydrogen atom ([H])  113.1
C-H   FC(F)(F)c1cnc(-c2ccccc2)[c]n1 + hydrogen atom ([H])  106.2